Isomers, computed (isolated molecules, 298.15 K)

C6H9Cl (±1.4 kJ/mol)

isomer: relative enthalpy (kJ/mol)
C=C(/C=C/C)CCl: 0.0
CC#CC[C@@H](C)Cl: 42.2
C=C(CCl)C1CC1: 46.2
Cl/C=C\CC1CC1: 52.6
CCC1=C[C@@H]1CCl: 132.1

C5H3F4N3O2S (±3 kJ/mol)

NC(=O)C(F)(F)c1nc(OC(F)F)ns1: 0.0
NS(=O)(=O)c1c(C(F)(F)F)cnnc1F: 184.3

C8H13NO3 (±0.9 kJ/mol)

COC(=O)[C@@H]1NC[C@@H]2C[C@@H]2[C@H]1O: 0.0
COC(=O)[C@@H]1NC[C@@H]2C[C@@H]2[C@@H]1O: 0.1
COC(=O)[C@@H]1NC[C@@H]2C[C@H]2[C@H]1O: 133.2

C6H8N2O3 (±0.9 kJ/mol)

CC(=O)[C@@H]1NC(=O)[C@H]1C(N)=O: 0.0
CC(=O)[C@@H]1NC(=O)[C@@H]1C(N)=O: 1.3

C9H5NO2 (±2 kJ/mol)

N#Cc1ccc2cc(O)oc2c1: 0.0
N#Cc1cc2ccc(O)cc2o1: 21.5
N#Cc1ccc(C(=O)C=O)cc1: 43.1
N#Cc1ccc(-c2ccco2)o1: 109.6
C#CC(=O)C(=O)c1ccncc1: 217.1

C12H11F3O3 (±1.2 kJ/mol)

O=C(/C=C(\O)OC(F)(F)F)CCc1ccccc1: 0.0
O=C(/C=C(/O)OC(F)(F)F)CCc1ccccc1: 60.5

C9H13ClO2 (±0.9 kJ/mol)

O=C(O)C[C@@H]1C=CCC[C@H]1CCl: 0.0
O=C(O)C[C@@H]1C=CCC[C@@H]1CCl: 6.3

C4H12N2O2SSi (±0.8 kJ/mol)

C[S@@](=O)[C@H](N)C(=O)NC[SiH3]: 0.0
C[S@@](=O)[C@@H](N)C(=O)NC[SiH3]: 6.3